Relaxed molecules, calculated positions (Å). Atoms in the order of the SMILES, hydrogens last

## C=CC1=CCC[C@@H]1N(C)C

Bonds of each atom but hydrogen, with their lengths:
C1: C2 1.340, H11 1.080, H12 1.080
C2: C1 1.340, C3 1.453, H13 1.085
C3: C2 1.453, C4 1.342, C7 1.515
C4: C3 1.342, C5 1.501, H14 1.082
C5: C4 1.501, C6 1.538, H15 1.090, H16 1.093
C6: C5 1.538, C7 1.551, H17 1.089, H18 1.090
C7: C3 1.515, C6 1.551, N8 1.464, H19 1.093
N8: C7 1.464, C9 1.451, C10 1.448
C9: N8 1.451, H20 1.102, H21 1.088, H22 1.087
C10: N8 1.448, H23 1.101, H24 1.089, H25 1.090

| atom | x (Å) | y (Å) | z (Å) |
| --- | --- | --- | --- |
| C1 | 2.143 | 2.013 | 0.621 |
| C2 | 1.206 | 1.572 | 1.471 |
| C3 | 0.032 | 0.809 | 1.081 |
| C4 | -0.873 | 0.297 | 1.929 |
| C5 | -1.969 | -0.454 | 1.231 |
| C6 | -1.763 | -0.073 | -0.245 |
| C7 | -0.317 | 0.477 | -0.355 |
| N8 | 0.673 | -0.414 | -0.963 |
| C9 | 0.766 | -1.707 | -0.311 |
| C10 | 0.449 | -0.572 | -2.385 |
| H11 | 2.093 | 1.779 | -0.432 |
| H12 | 2.983 | 2.592 | 0.975 |
| H13 | 1.301 | 1.791 | 2.529 |
| H14 | -0.814 | 0.392 | 3.005 |
| H15 | -2.958 | -0.175 | 1.595 |
| H16 | -1.864 | -1.529 | 1.398 |
| H17 | -1.934 | -0.907 | -0.924 |
| H18 | -2.465 | 0.714 | -0.519 |
| H19 | -0.302 | 1.385 | -0.964 |
| H20 | -0.153 | -2.307 | -0.408 |
| H21 | 1.579 | -2.273 | -0.762 |
| H22 | 0.984 | -1.575 | 0.746 |
| H23 | -0.494 | -1.087 | -2.625 |
| H24 | 1.263 | -1.153 | -2.816 |
| H25 | 0.434 | 0.406 | -2.866 |

## C#CC/C=C(\C)P(C)C

Bonds of each atom but hydrogen, with their lengths:
C1: C2 1.206, H10 1.061
C2: C1 1.206, C3 1.464
C3: C2 1.464, C4 1.506, H11 1.087, H12 1.093
C4: C3 1.506, C5 1.341, H13 1.086
C5: C4 1.341, C6 1.503, P7 1.830
C6: C5 1.503, H14 1.090, H15 1.088, H16 1.091
P7: C5 1.830, C8 1.840, C9 1.840
C8: P7 1.840, H17 1.091, H18 1.089, H19 1.090
C9: P7 1.840, H20 1.090, H21 1.089, H22 1.090

| atom | x (Å) | y (Å) | z (Å) |
| --- | --- | --- | --- |
| C1 | -1.782 | -1.543 | -3.754 |
| C2 | -1.072 | -1.764 | -2.805 |
| C3 | -0.205 | -1.996 | -1.649 |
| C4 | 0.398 | -0.713 | -1.142 |
| C5 | 0.267 | -0.190 | 0.086 |
| C6 | -0.521 | -0.822 | 1.199 |
| P7 | 1.130 | 1.402 | 0.353 |
| C8 | -0.296 | 2.495 | 0.752 |
| C9 | 1.781 | 1.169 | 2.058 |
| H10 | -2.408 | -1.354 | -4.590 |
| H11 | -0.770 | -2.507 | -0.873 |
| H12 | 0.600 | -2.672 | -1.950 |
| H13 | 0.995 | -0.170 | -1.868 |
| H14 | -1.110 | -0.076 | 1.732 |
| H15 | -1.209 | -1.585 | 0.841 |
| H16 | 0.143 | -1.286 | 1.930 |
| H17 | 0.091 | 3.471 | 1.050 |
| H18 | -0.906 | 2.631 | -0.140 |
| H19 | -0.920 | 2.110 | 1.558 |
| H20 | 1.009 | 0.878 | 2.771 |
| H21 | 2.566 | 0.414 | 2.051 |
| H22 | 2.222 | 2.109 | 2.389 |

## C=CCN/C=C\F

Bonds of each atom but hydrogen, with their lengths:
C1: C2 1.332, H8 1.080, H9 1.079
C2: C1 1.332, C3 1.503, H10 1.086
C3: C2 1.503, N4 1.448, H11 1.093, H12 1.093
N4: C3 1.448, C5 1.385, H13 1.009
C5: N4 1.385, C6 1.330, H14 1.081
C6: C5 1.330, F7 1.358, H15 1.075
F7: C6 1.358

| atom | x (Å) | y (Å) | z (Å) |
| --- | --- | --- | --- |
| C1 | -0.938 | -1.614 | -0.466 |
| C2 | -0.524 | -0.851 | -1.476 |
| C3 | -0.027 | 0.562 | -1.346 |
| N4 | -0.012 | 1.117 | -0.009 |
| C5 | 0.949 | 0.656 | 0.876 |
| C6 | 0.805 | 0.593 | 2.197 |
| F7 | -0.388 | 0.922 | 2.755 |
| H8 | -0.928 | -1.258 | 0.554 |
| H9 | -1.290 | -2.619 | -0.640 |
| H10 | -0.539 | -1.247 | -2.487 |
| H11 | -0.636 | 1.214 | -1.977 |
| H12 | 0.989 | 0.627 | -1.744 |
| H13 | -0.926 | 1.207 | 0.408 |
| H14 | 1.903 | 0.379 | 0.450 |
| H15 | 1.562 | 0.312 | 2.907 |

## CC(C)(C)[C@@H](CO)OP(=O)(O)O

Bonds of each atom but hydrogen, with their lengths:
C1: C2 1.529, H13 1.088, H14 1.090, H15 1.091
C2: C1 1.529, C3 1.528, C4 1.529, C5 1.532
C3: C2 1.528, H16 1.090, H17 1.089, H18 1.091
C4: C2 1.529, H19 1.089, H20 1.090, H21 1.092
C5: C2 1.532, C6 1.520, O8 1.442, H22 1.094
C6: C5 1.520, O7 1.424, H23 1.089, H24 1.091
O7: C6 1.424, H25 0.965
O8: C5 1.442, P9 1.583
P9: O8 1.583, O10 1.457, O11 1.579, O12 1.572
O10: P9 1.457
O11: P9 1.579, H26 0.971
O12: P9 1.572, H27 0.960

| atom | x (Å) | y (Å) | z (Å) |
| --- | --- | --- | --- |
| C1 | -0.706 | 1.260 | 1.698 |
| C2 | -1.134 | 0.395 | 0.512 |
| C3 | -1.626 | 1.296 | -0.620 |
| C4 | -2.261 | -0.535 | 0.963 |
| C5 | 0.069 | -0.449 | 0.078 |
| C6 | -0.184 | -1.397 | -1.083 |
| O7 | 1.005 | -2.069 | -1.487 |
| O8 | 1.136 | 0.450 | -0.287 |
| P9 | 2.637 | -0.051 | -0.235 |
| O10 | 2.831 | -1.208 | 0.629 |
| O11 | 3.075 | -0.193 | -1.745 |
| O12 | 3.453 | 1.219 | 0.202 |
| H13 | 0.083 | 1.953 | 1.413 |
| H14 | -1.557 | 1.836 | 2.062 |
| H15 | -0.337 | 0.641 | 2.517 |
| H16 | -2.028 | 0.720 | -1.453 |
| H17 | -0.820 | 1.927 | -0.992 |
| H18 | -2.423 | 1.943 | -0.252 |
| H19 | -2.683 | -1.102 | 0.134 |
| H20 | -3.066 | 0.055 | 1.402 |
| H21 | -1.913 | -1.240 | 1.721 |
| H22 | 0.413 | -1.031 | 0.938 |
| H23 | -0.522 | -0.846 | -1.959 |
| H24 | -0.952 | -2.120 | -0.806 |
| H25 | 1.433 | -2.433 | -0.702 |
| H26 | 2.530 | -0.887 | -2.149 |
| H27 | 3.553 | 1.867 | -0.499 |

## CC(C)(C)/C=C\C=C\C#N

Bonds of each atom but hydrogen, with their lengths:
C1: C2 1.531, H11 1.089, H12 1.091, H13 1.090
C2: C1 1.531, C3 1.532, C4 1.533, C5 1.516
C3: C2 1.532, H14 1.090, H15 1.087, H16 1.091
C4: C2 1.533, H17 1.092, H18 1.090, H19 1.088
C5: C2 1.516, C6 1.345, H20 1.085
C6: C5 1.345, C7 1.448, H21 1.084
C7: C6 1.448, C8 1.346, H22 1.080
C8: C7 1.346, C9 1.426, H23 1.082
C9: C8 1.426, N10 1.159
N10: C9 1.159

| atom | x (Å) | y (Å) | z (Å) |
| --- | --- | --- | --- |
| C1 | 2.696 | -0.409 | -0.131 |
| C2 | 1.235 | 0.019 | 0.027 |
| C3 | 0.979 | 0.311 | 1.509 |
| C4 | 1.015 | 1.284 | -0.811 |
| C5 | 0.361 | -1.118 | -0.465 |
| C6 | -0.980 | -1.205 | -0.519 |
| C7 | -1.942 | -0.202 | -0.113 |
| C8 | -3.269 | -0.399 | -0.217 |
| C9 | -4.212 | 0.592 | 0.186 |
| N10 | -4.988 | 1.390 | 0.509 |
| H11 | 3.362 | 0.382 | 0.212 |
| H12 | 2.903 | -1.306 | 0.455 |
| H13 | 2.928 | -0.621 | -1.175 |
| H14 | 1.142 | -0.584 | 2.109 |
| H15 | -0.035 | 0.656 | 1.695 |
| H16 | 1.667 | 1.084 | 1.856 |
| H17 | 1.702 | 2.066 | -0.482 |
| H18 | 1.205 | 1.084 | -1.865 |
| H19 | 0.001 | 1.669 | -0.721 |
| H20 | 0.901 | -1.989 | -0.822 |
| H21 | -1.406 | -2.121 | -0.913 |
| H22 | -1.593 | 0.738 | 0.289 |
| H23 | -3.672 | -1.322 | -0.612 |

## COC(=O)/C=C/[N+](=O)[O-]

Bonds of each atom but hydrogen, with their lengths:
C1: O2 1.435, H10 1.087, H11 1.083, H12 1.087
O2: C1 1.435, C3 1.336
C3: O2 1.336, O4 1.205, C5 1.484
O4: C3 1.205
C5: C3 1.484, C6 1.326, H13 1.079
C6: C5 1.326, N7 1.458, H14 1.077
N7: C6 1.458, O8 1.223, O9 1.221
O8: N7 1.223
O9: N7 1.221

| atom | x (Å) | y (Å) | z (Å) |
| --- | --- | --- | --- |
| C1 | -2.708 | 0.894 | 0.578 |
| O2 | -1.383 | 0.995 | 0.037 |
| C3 | -0.614 | -0.075 | 0.259 |
| O4 | -0.967 | -1.060 | 0.856 |
| C5 | 0.733 | 0.124 | -0.331 |
| C6 | 1.635 | -0.840 | -0.211 |
| N7 | 2.970 | -0.677 | -0.774 |
| O8 | 3.737 | -1.612 | -0.593 |
| O9 | 3.234 | 0.353 | -1.374 |
| H10 | -2.662 | 0.750 | 1.654 |
| H11 | -3.192 | 1.832 | 0.334 |
| H12 | -3.233 | 0.057 | 0.126 |
| H13 | 0.960 | 1.044 | -0.847 |
| H14 | 1.489 | -1.784 | 0.287 |